Acidities of CNC1CCNCC1, computed (gas phase, 298.15 K, ±0.5 kcal/mol)

ion formed: atom | deprotonation enthalpy (kcal/mol)
CNC1CC[N-]CC1: N | 389.2
C[N-]C1CCNCC1: N | 389.6